**Conformers of COC(=O)NNc1nnno1 (computed, isolated molecules, atoms numbered as in the SMILES, hydrogens last, ±0.004 eV)**

{"conformer": "1", "shape": "C1-O2-C3-O4 1°; O2-C3-N5-N6 163°; C3-N5-N6-C7 -58°; N5-N6-C7-N8 -22°", "delta_e_ev": 0.000}
{"conformer": "2", "shape": "C1-O2-C3-O4 -1°; O2-C3-N5-N6 167°; C3-N5-N6-C7 -55°; N5-N6-C7-N8 159°", "delta_e_ev": 0.031}
{"conformer": "3", "shape": "C1-O2-C3-O4 2°; O2-C3-N5-N6 -173°; C3-N5-N6-C7 -79°; N5-N6-C7-N8 159°", "delta_e_ev": 0.056}
{"conformer": "4", "shape": "C1-O2-C3-O4 3°; O2-C3-N5-N6 22°; C3-N5-N6-C7 56°; N5-N6-C7-N8 18°", "delta_e_ev": 0.058}
{"conformer": "5", "shape": "C1-O2-C3-O4 2°; O2-C3-N5-N6 18°; C3-N5-N6-C7 54°; N5-N6-C7-N8 -159°", "delta_e_ev": 0.074}